Acidities of O=C=CCO (calculated, isolated molecules, 298.15 K, ±0.4 kcal/mol):

ion formed  atom  deprotonation enthalpy (kcal/mol)
O=C=CC[O-]  O     367.6